# Conformers (calculated, isolated molecules, atoms numbered as in the SMILES, hydrogens last, from a machine-learned potential, ±0.4 kJ/mol)

## C=C([SiH3])/C=C/c1ccc(N)cc1

| conformer | shape | relative energy (kJ/mol) |
| --- | --- | --- |
| 1 | C1-C2-C4-C5 180°; C4-C5-C6-C7 4°; C8-C9-N10-H22 -158° | 0.0 |
| 2 | C1-C2-C4-C5 40°; C4-C5-C6-C7 -169°; C8-C9-N10-H22 26° | 12.4 |
| 3 | C1-C2-C4-C5 -39°; C4-C5-C6-C7 -8°; C8-C9-N10-H22 -26° | 12.5 |

## C=C([SiH3])/C=C/c1ccco1

| conformer | shape | relative energy (kJ/mol) |
| --- | --- | --- |
| 1 | C1-C2-C4-C5 179°; C4-C5-C6-C7 180° | 0.0 |
| 2 | C1-C2-C4-C5 -180°; C4-C5-C6-C7 0° | 5.2 |
| 3 | C1-C2-C4-C5 40°; C4-C5-C6-C7 -178° | 12.0 |
| 4 | C1-C2-C4-C5 38°; C4-C5-C6-C7 10° | 17.4 |

## C=C([SiH3])/C=C\c1ccco1

| conformer | shape | relative energy (kJ/mol) |
| --- | --- | --- |
| 1 | C1-C2-C4-C5 -91°; C4-C5-C6-C7 4° | 0.0 |
| 2 | C1-C2-C4-C5 -68°; C4-C5-C6-C7 -1° | 0.7 |
| 3 | C1-C2-C4-C5 -58°; C4-C5-C6-C7 176° | 2.2 |
| 4 | C1-C2-C4-C5 62°; C4-C5-C6-C7 -177° | 2.2 |

## C=CC(=C)Br

| conformer | shape | relative energy (kJ/mol) |
| --- | --- | --- |
| 1 | C1-C2-C3-C4 -179° | 0.0 |
| 2 | C1-C2-C3-C4 -39° | 10.8 |

## C=CC(=C)C(F)(F)F

| conformer | shape | relative energy (kJ/mol) |
| --- | --- | --- |
| 1 | C1-C2-C3-C4 180°; C2-C3-C5-F6 59° | 0.0 |
| 2 | C1-C2-C3-C4 34°; C2-C3-C5-F6 -179° | 5.6 |

## C=CC(=C)C(F)F

| conformer | shape | relative energy (kJ/mol) |
| --- | --- | --- |
| 1 | C1-C2-C3-C4 180°; C2-C3-C5-F6 -59° | 0.0 |
| 2 | C1-C2-C3-C4 -32°; C2-C3-C5-F6 59° | 5.2 |
| 3 | C1-C2-C3-C4 33°; C2-C3-C5-F6 61° | 8.9 |